**Computed reaction enthalpies from bond strengths (isolated molecules, 298.15 K, bond dissociation enthalpies in kJ/mol, ±2 kJ/mol)**

CS(=O)CC(O)O + chloromethane (CCl) → methane (C) + CS(=O)CC(O)(O)Cl; broken H-C in CS(=O)CC(O)O 386.9, C-Cl in chloromethane (CCl) 349.7; formed H-C in methane (C) 438.0, C-Cl in CS(=O)CC(O)(O)Cl 341.7; ΔH 736.6 - 779.7 = -43.1 kJ/mol

CSCC(O)CC(=O)O + hydrogen chloride (Cl) → O=C(O)CC(O)CSCCl + hydrogen ([H][H]); broken C-H in CSCC(O)CC(=O)O 391.7, Cl-H in hydrogen chloride (Cl) 431.1; formed C-Cl in O=C(O)CC(O)CSCCl 318.7, H-H in hydrogen ([H][H]) 435.4; ΔH 822.8 - 754.1 = 68.7 kJ/mol